# Conformers, calculated (gas phase, atoms numbered as in the SMILES, hydrogens last, from a machine-learned potential, ±0.1 kcal/mol)

## O=CC[C@@H](F)N=O

conformer	shape	energy above the lowest (kcal/mol)
1	O1-C2-C3-C4 13°; C2-C3-C4-F5 75°; C3-C4-N6-O7 62°	0.00
2	O1-C2-C3-C4 -18°; C2-C3-C4-F5 159°; C3-C4-N6-O7 28°	0.44
3	O1-C2-C3-C4 -14°; C2-C3-C4-F5 160°; C3-C4-N6-O7 -125°	0.52
4	O1-C2-C3-C4 140°; C2-C3-C4-F5 -54°; C3-C4-N6-O7 -124°	1.39

## O=C=C(Cc1ccco1)[N+](=O)[O-]

conformer	shape	energy above the lowest (kcal/mol)
1	C2-C3-C4-C5 0°; C3-C4-C5-C6 112°; C2-C3-N10-O11 0°	0.00
2	C2-C3-C4-C5 98°; C3-C4-C5-C6 102°; C2-C3-N10-O11 0°	0.11
3	C2-C3-C4-C5 -83°; C3-C4-C5-C6 121°; C2-C3-N10-O11 1°	1.51

## C=CCNC(=S)N[S@@](C)=O

conformer	shape	energy above the lowest (kcal/mol)
1	C1-C2-C3-N4 -7°; C2-C3-N4-C5 159°; C3-N4-C5-S6 1°; N4-C5-N7-S8 40°; C5-N7-S8-C9 174°; hydrogen bond N4-H···O10 2.13 Å	0.00
2	C1-C2-C3-N4 120°; C2-C3-N4-C5 161°; C3-N4-C5-S6 0°; N4-C5-N7-S8 36°; C5-N7-S8-C9 173°; hydrogen bond N4-H···O10 2.16 Å	0.09
3	C1-C2-C3-N4 121°; C2-C3-N4-C5 89°; C3-N4-C5-S6 4°; N4-C5-N7-S8 40°; C5-N7-S8-C9 175°; hydrogen bond N4-H···O10 2.10 Å	0.24
4	C1-C2-C3-N4 2°; C2-C3-N4-C5 81°; C3-N4-C5-S6 170°; N4-C5-N7-S8 174°; C5-N7-S8-C9 82°	1.00
5	C1-C2-C3-N4 -127°; C2-C3-N4-C5 77°; C3-N4-C5-S6 165°; N4-C5-N7-S8 172°; C5-N7-S8-C9 83°	1.12

## CP(C)C[C@@H](O)[C@@H](O)c1ccc([N+](=O)[O-])cc1

conformer	shape	energy above the lowest (kcal/mol)
1	C1-P2-C4-C5 -175°; P2-C4-C5-O6 59°; C4-C5-O6-H27 -42°; C4-C5-C7-O8 -63°; C5-C7-O8-H29 -47°; hydrogen bond O8-H···O6 2.19 Å	0.00
2	C1-P2-C4-C5 -163°; P2-C4-C5-O6 -63°; C4-C5-O6-H27 102°; C4-C5-C7-O8 -78°; C5-C7-O8-H29 57°; hydrogen bond O6-H···O8 2.11 Å	1.46
3	C1-P2-C4-C5 85°; P2-C4-C5-O6 63°; C4-C5-O6-H27 -51°; C4-C5-C7-O8 -177°; C5-C7-O8-H29 37°; hydrogen bond O8-H···O6 2.12 Å	2.08
4	C1-P2-C4-C5 -174°; P2-C4-C5-O6 62°; C4-C5-O6-H27 -46°; C4-C5-C7-O8 58°; C5-C7-O8-H29 177°	2.62
5	C1-P2-C4-C5 -83°; P2-C4-C5-O6 65°; C4-C5-O6-H27 53°; C4-C5-C7-O8 179°; C5-C7-O8-H29 33°; hydrogen bond O8-H···O6 2.16 Å	3.22